Calculated geometry and vibrations (isolated molecules, Å, at the energy minimum):

C=NC(C)=O, C3H5NO:

Vibrational wavenumbers, cm⁻¹: 93, 112, 291, 380, 507, 638, 745, 828, 1010, 1066, 1082, 1225, 1243, 1401, 1476, 1482, 1498, 1690, 1777, 3058, 3063, 3130, 3175, 3187
Zero-point energy: 204.3 kJ/mol
Entropy at 298.15 K (vibrations below 60 cm^-1 counted as 60): 314.2 J/(mol K)
Rotational constants (GHz): 9.740, 4.497, 3.322

10
C=NC(C)=O C3H5NO
O -1.2414 1.1457 0.3226
C 0.4984 0.7437 -1.2785
C -0.2419 -1.1800 1.4890
H -0.1995 -0.3671 2.2141
H 0.5036 1.8179 -1.4260
H 0.1583 0.2475 -2.1865
H 1.5012 0.3770 -1.0670
N -0.3412 -0.9729 0.2401
H -0.2026 -2.2002 1.8521
C -0.4348 0.3886 -0.1599

N#C[C@](N)(CO)Cc1cccs1, C8H10N2OS:

Vibrational wavenumbers, cm⁻¹: 33, 72, 92, 136, 144, 170, 244, 265, 290, 324, 344, 400, 477, 501, 527, 553, 575, 582, 639, 710, 738, 749, 766, 855, 870, 886, 910, 924, 962, 1043, 1057, 1074, 1098, 1107, 1178, 1180, 1218, 1269, 1314, 1329, 1365, 1384, 1397, 1440, 1476, 1483, 1515, 1577, 1662, 2276, 3009, 3063, 3108, 3122, 3212, 3226, 3257, 3494, 3580, 3761
Zero-point energy: 454.7 kJ/mol
Entropy at 298.15 K (vibrations below 60 cm^-1 counted as 60): 450.3 J/(mol K)
Rotational constants (GHz): 1.430, 0.569, 0.458

22
N#C[C@](N)(CO)Cc1cccs1 C8H10N2OS
N -1.2255 1.0701 -0.8785
H -0.9968 0.2451 -1.4200
N 2.0774 2.0386 -0.4465
H -0.9083 3.2394 0.6579
H 2.4240 -0.9252 0.1107
H 2.6319 -3.0164 -1.4729
O -2.2294 1.9237 1.5666
S -0.7856 -2.3941 -0.5616
H -2.6755 1.6455 0.7580
H 0.4541 0.0049 1.8537
H -1.1477 1.8701 -1.4941
C -0.9270 2.2785 1.1836
H 0.2804 -4.0798 -1.9639
C 1.6979 -2.6474 -1.0790
C 1.5860 -1.5215 -0.2187
C 1.0285 1.6601 -0.1370
H -0.3268 2.3723 2.0870
H -1.2033 -0.3617 1.3957
C -0.2133 -0.1357 1.0030
C 0.2943 -1.2554 0.1491
C 0.4882 -3.2189 -1.3520
C -0.3232 1.2076 0.2589

COC(=O)[C@H](NCO)[C@]12CNCN[C@H]1C[C@H](SC)C2, C12H23N3O3S:

Vibrational wavenumbers, cm⁻¹: 29, 44, 67, 70, 74, 102, 114, 119, 128, 159, 162, 178, 200, 207, 234, 250, 265, 277, 308, 325, 351, 371, 400, 410, 420, 427, 494, 533, 575, 608, 622, 660, 682, 737, 747, 752, 788, 827, 850, 879, 898, 920, 936, 944, 971, 974, 980, 983, 997, 1020, 1026, 1047, 1063, 1093, 1104, 1112, 1114, 1157, 1169, 1176, 1184, 1185, 1194, 1211, 1220, 1229, 1242, 1249, 1272, 1279, 1293, 1315, 1327, 1343, 1351, 1358, 1364, 1368, 1382, 1389, 1393, 1429, 1448, 1473, 1476, 1478, 1480, 1490, 1495, 1496, 1505, 1508, 1510, 1517, 1523, 1544, 1784, 2976, 2996, 3019, 3038, 3041, 3046, 3051, 3067, 3069, 3069, 3073, 3074, 3097, 3100, 3116, 3128, 3143, 3153, 3181, 3475, 3523, 3526, 3823
Zero-point energy: 958.3 kJ/mol
Entropy at 298.15 K (vibrations below 60 cm^-1 counted as 60): 606.0 J/(mol K)
Rotational constants (GHz): 0.466, 0.298, 0.212

42
COC(=O)[C@H](NCO)[C@]12CNCN[C@H]1C[C@H](SC)C2 C12H23N3O3S
C 0.6419 1.3411 0.3024
H 3.1265 0.1489 -0.8332
C 0.0988 -0.9580 -0.7523
H 2.6074 -0.0008 1.4303
C -0.3939 -2.2780 -0.1470
H -4.6475 -2.5063 0.4050
C -1.0520 -1.8421 1.1622
O -1.4627 2.1334 1.1089
N 1.0547 -1.0169 -1.8530
N 2.9904 -0.7837 -0.4632
H 2.0928 -1.6581 1.1732
H -2.8286 3.4440 0.2546
H -3.2300 2.7550 1.8550
C -0.1835 -0.6653 1.6608
H -0.8038 0.1326 2.0641
H 0.9374 1.7784 1.2606
H 3.5197 3.1722 -1.1634
C 0.6799 -0.1972 0.4628
H 2.2670 -2.6077 -1.0845
H 1.3367 1.3603 -1.5977
H -1.0686 -2.8125 -0.8152
H -3.3668 1.7567 0.3792
C -2.8158 2.5517 0.8744
C 1.6296 3.2371 -0.8539
C -0.7745 1.8331 -0.0018
H 0.7859 3.6498 -1.4098
S -2.7439 -1.2220 0.9381
C 2.3476 -1.5855 -1.4760
H -3.2382 -3.1473 -0.4475
H -1.1008 -2.6494 1.8925
H 1.6292 3.6643 0.1554
H -0.7768 -0.4215 -1.1199
O 2.7743 3.6166 -1.5751
C 2.1351 -0.6693 0.7077
C -3.5915 -2.7474 0.4999
H 2.9735 -1.6159 -2.3660
O -1.2213 1.9569 -1.1145
N 1.5774 1.7967 -0.7115
H -3.4677 -3.4907 1.2856
H 0.4643 -0.9984 2.4731
H 0.4440 -2.9414 0.0780
H 0.6540 -1.5132 -2.6385

COC(=O)[C@H](NCO)[C@@]12CNCN[C@H]1C[C@H](SC)C2, C12H23N3O3S:

Vibrational wavenumbers, cm⁻¹: 20, 38, 62, 75, 93, 111, 116, 144, 145, 165, 178, 186, 196, 222, 232, 266, 269, 296, 317, 340, 359, 402, 407, 434, 450, 470, 476, 542, 559, 619, 625, 652, 715, 729, 748, 761, 811, 828, 864, 887, 896, 939, 943, 958, 968, 975, 980, 985, 996, 1015, 1030, 1039, 1053, 1072, 1114, 1128, 1146, 1156, 1164, 1173, 1184, 1188, 1192, 1208, 1216, 1234, 1251, 1258, 1271, 1282, 1302, 1312, 1323, 1340, 1353, 1357, 1368, 1378, 1384, 1400, 1403, 1431, 1456, 1458, 1475, 1476, 1487, 1491, 1496, 1500, 1506, 1508, 1509, 1522, 1529, 1539, 1793, 2904, 2972, 2979, 2983, 3019, 3040, 3045, 3046, 3052, 3065, 3065, 3100, 3105, 3122, 3125, 3127, 3146, 3149, 3179, 3434, 3494, 3520, 3792
Zero-point energy: 959.3 kJ/mol
Entropy at 298.15 K (vibrations below 60 cm^-1 counted as 60): 596.0 J/(mol K)
Rotational constants (GHz): 0.429, 0.279, 0.215

42
COC(=O)[C@H](NCO)[C@@]12CNCN[C@H]1C[C@H](SC)C2 C12H23N3O3S
N -1.0238 2.5833 0.3707
H -2.3798 0.9867 0.5351
H -2.0034 -1.2999 0.6486
H -1.6958 3.2513 0.0089
H 2.3910 1.4765 -1.9836
C -3.0496 -3.0238 -1.6462
H -2.5450 1.2899 -1.8541
H -0.6905 3.6815 2.1257
H -2.7709 -3.3045 -0.6328
C 1.8792 -0.7967 0.4695
H 2.4632 -3.2460 1.1876
O 2.4759 -0.6935 1.5106
O 1.9212 -1.8966 -0.2983
C -1.6248 0.8783 -1.4391
C -1.4319 1.2315 0.0234
H 2.7018 -3.7424 -0.5134
H 0.8454 -0.0116 -1.1898
H 3.8036 -2.5630 0.2513
H 0.8521 1.9340 2.2034
C -0.4383 0.1772 0.5428
H 0.8928 2.2901 -0.0931
C -0.9974 2.6747 1.8505
O 3.7748 0.9489 -0.6499
C -0.3934 0.3439 2.0658
H 2.9280 2.8228 -0.9463
C 2.7818 -2.9287 0.1981
H -0.9789 -1.0805 -2.1692
S -3.3127 -1.2487 -1.7824
N 1.6008 1.5649 -0.0114
C 2.6661 1.7619 -0.9605
H -1.3809 0.0803 2.4580
H -3.9889 -3.5079 -1.9017
H -2.0014 2.4890 2.2552
C -1.1445 -1.0794 0.0111
N -0.1050 1.7224 2.4596
C -1.6405 -0.6736 -1.4048
H 0.3393 -0.3063 2.5369
H 3.9002 1.0118 0.3028
C 0.9625 0.2643 -0.1332
H -0.5066 -1.9599 -0.0191
H -0.7944 1.2477 -2.0419
H -2.2810 -3.3498 -2.3447

NC(=O)c1nc(F)co1, C4H3FN2O2:

Vibrational wavenumbers, cm⁻¹: 65, 156, 173, 255, 357, 377, 414, 548, 569, 641, 656, 691, 722, 752, 797, 976, 1038, 1100, 1144, 1231, 1308, 1365, 1434, 1574, 1619, 1660, 1788, 3322, 3603, 3747
Zero-point energy: 203.8 kJ/mol
Entropy at 298.15 K (vibrations below 60 cm^-1 counted as 60): 362.5 J/(mol K)
Rotational constants (GHz): 4.302, 1.106, 0.880

12
NC(=O)c1nc(F)co1 C4H3FN2O2
H 1.2827 2.3261 1.7751
C 0.5087 1.8605 -0.2800
H -0.9340 -1.2972 -1.7318
C 0.8532 1.7017 1.0182
O -0.3432 -2.2091 1.2375
H -1.2465 -2.8701 -1.0415
C 0.0339 -0.1084 0.2180
N -0.8930 -1.9359 -0.9587
N -0.0121 0.7112 -0.7908
O 0.5418 0.4128 1.3421
F 0.6246 2.9378 -1.0255
C -0.4162 -1.5294 0.2374

Brc1ccc2ccc(-c3ccccc3)nc2c1, C15H10BrN:

Vibrational wavenumbers, cm⁻¹: 37, 60, 77, 94, 160, 186, 246, 252, 293, 313, 355, 410, 414, 462, 480, 516, 566, 598, 608, 626, 637, 684, 705, 716, 770, 787, 789, 822, 859, 861, 904, 908, 942, 955, 972, 993, 994, 1009, 1017, 1044, 1072, 1081, 1104, 1154, 1161, 1174, 1200, 1219, 1266, 1290, 1305, 1338, 1352, 1364, 1411, 1436, 1475, 1485, 1526, 1545, 1592, 1630, 1640, 1651, 1657, 3180, 3181, 3182, 3188, 3197, 3207, 3215, 3216, 3216, 3218
Zero-point energy: 539.8 kJ/mol
Entropy at 298.15 K (vibrations below 60 cm^-1 counted as 60): 483.9 J/(mol K)
Rotational constants (GHz): 0.965, 0.145, 0.127

27
Brc1ccc2ccc(-c3ccccc3)nc2c1 C15H10BrN
C -0.7627 1.5163 3.8956
C -0.6010 0.8210 1.5836
H -0.4747 1.3873 4.9293
H 1.7699 -3.4816 -2.3581
H -2.6621 3.4973 1.9130
H 0.2626 -1.7609 1.8653
Br 1.0623 0.0674 -5.7685
H 1.8437 -2.5198 -4.6351
H 0.4410 -0.1154 3.2194
C 0.5104 0.1408 -2.9966
C -1.4691 1.8571 1.2294
C -1.6339 2.5374 3.5358
C 1.0000 -0.6300 -4.0152
C 0.9235 -1.7120 -1.4558
H -1.7288 1.9813 0.1885
C -0.0658 -0.0761 0.5331
C 1.4210 -2.4734 -2.5388
H 0.1563 1.1476 -3.1588
N -0.0195 0.4028 -0.6946
C 1.4640 -1.9463 -3.8032
C -1.9850 2.7049 2.1992
C 0.3555 -1.3966 0.8537
C -0.2517 0.6609 2.9261
C 0.8463 -2.2030 -0.1333
H -2.0339 3.2001 4.2901
H 1.1664 -3.2144 0.0811
C 0.4655 -0.3928 -1.6850